Calculated forces (eV/Å, ±0.009) and positions (Å), distorted molecules. Atoms in the order of the SMILES, hydrogens last

**C=COC/C=C/[N+](=O)[O-]**

Energy above the relaxed shape: 1.59 eV

{"atoms": ["C", "C", "O", "C", "C", "C", "N", "O", "O", "H", "H", "H", "H", "H", "H", "H"],
 "forces": [[1.04, 2.43, 4.37], [-5.3, -5.4, -5.12], [5.72, 2.87, -2.29], [-1.61, 1.96, 3.55], [-0.3, -3.47, -5.01], [1.86, 2.15, 0.9], [-3.13, -3.83, -1.78], [2.17, 2.14, 1.88], [0.26, 0.96, 0.95], [-0.08, -0.06, 0.04], [0.67, -0.14, -1.82], [-0.9, 0.36, 2.67], [0.8, -1.43, -0.33], [-0.88, 0.24, -0.53], [-0.39, 0.87, 1.65], [0.07, 0.36, 0.87]],
 "positions": [[-2.6, -1.72, -0.05], [-1.89, -0.92, 0.9], [-0.8, -0.34, 0.74], [-0.15, -0.37, -0.66], [1.02, 0.55, -0.61], [1.54, 1.11, 0.41], [2.82, 1.94, 0.23], [3.16, 2.35, 1.28], [3.35, 1.9, -0.88], [-3.53, -2.15, 0.29], [-2.34, -1.86, -1.04], [-2.27, -0.91, 1.85], [-0.04, -1.38, -0.91], [-0.85, 0.07, -1.33], [1.52, 0.48, -1.64], [1.12, 1.04, 1.38]]}

**C=CCOC/C=C/O**

Energy above the relaxed shape: 0.30 eV

{"atoms": ["C", "C", "C", "O", "C", "C", "C", "O", "H", "H", "H", "H", "H", "H", "H", "H", "H", "H"],
 "forces": [[-0.85, -4.86, 1.53], [1.43, 5.29, -1.82], [-1.15, 0.8, -1.98], [0.52, -0.39, 0.04], [0.67, 0.83, 0.44], [-0.04, -0.01, -0.06], [0.02, 0.04, -0.59], [0.08, -0.65, 0.08], [-0.08, 0.39, 0.34], [0.04, 0.07, -0.26], [-0.42, -0.28, 0.49], [-0.43, -0.39, 1.06], [0.87, -0.91, 0.62], [-0.55, -0.49, 0.14], [-0.08, -0.07, -0.18], [0.06, -0.03, -0.17], [0.1, -0.16, -0.16], [-0.18, 0.8, 0.49]],
 "positions": [[-0.93, -1.83, -1.38], [-0.7, -0.69, -1.86], [-0.97, 0.61, -1.11], [0.13, 1.49, -1.02], [1.16, 0.96, -0.19], [0.78, 0.94, 1.27], [0.67, -0.2, 1.95], [0.31, -0.35, 3.24], [-0.74, -2.74, -1.97], [-1.34, -1.98, -0.38], [-0.21, -0.52, -2.84], [-1.37, 0.42, -0.15], [-1.74, 1.23, -1.68], [2.02, 1.65, -0.35], [1.46, -0.04, -0.49], [0.55, 1.88, 1.78], [0.84, -1.16, 1.5], [0.16, 0.5, 3.6]]}

**CCc1ccc(C(=O)O)o1**

Energy above the relaxed shape: 0.16 eV

{"atoms": ["C", "C", "C", "C", "C", "C", "C", "O", "O", "O", "H", "H", "H", "H", "H", "H", "H", "H"],
 "forces": [[2.2, -0.86, -0.04], [0.1, -0.04, 0.01], [-0.03, 0.0, -0.02], [0.03, 0.01, 0.02], [-0.01, -0.01, 0.0], [0.03, 0.02, -0.04], [-0.01, -0.02, 0.02], [-0.01, 0.0, -0.01], [0.01, 0.01, 0.0], [-0.02, -0.01, 0.01], [-2.47, 0.98, 0.07], [0.09, -0.03, -0.02], [0.1, -0.04, 0.0], [-0.01, 0.0, 0.0], [-0.01, -0.02, -0.02], [-0.01, 0.0, 0.0], [0.01, 0.0, 0.01], [0.0, 0.0, 0.0]],
 "positions": [[-0.24, -0.45, -2.74], [-0.27, 0.85, -1.93], [0.14, 0.65, -0.52], [1.18, 1.13, 0.23], [1.04, 0.56, 1.52], [-0.08, -0.22, 1.47], [-0.75, -1.06, 2.46], [-1.74, -1.71, 2.27], [-0.1, -1.02, 3.64], [-0.63, -0.17, 0.23], [0.87, -0.9, -2.77], [-0.57, -0.27, -3.76], [-0.89, -1.19, -2.29], [0.39, 1.59, -2.37], [-1.28, 1.27, -1.95], [1.95, 1.8, -0.11], [1.66, 0.69, 2.39], [-0.6, -1.6, 4.23]]}

**C=C[C@@H](C)OC/C=C/C(=C)C**

Energy above the relaxed shape: 1.93 eV

{"atoms": ["C", "C", "C", "C", "O", "C", "C", "C", "C", "C", "C", "H", "H", "H", "H", "H", "H", "H", "H", "H", "H", "H", "H", "H", "H", "H", "H"],
 "forces": [[2.51, -1.54, -0.62], [-0.56, -2.13, 0.82], [1.44, 0.39, -2.73], [0.62, 1.5, 3.64], [-0.43, 0.48, 1.4], [1.16, -3.94, -1.47], [3.85, 4.23, 1.73], [-2.41, -3.59, -0.77], [0.61, -0.7, 3.17], [1.37, 1.67, -2.25], [-0.17, 6.66, -4.27], [-1.78, 1.98, -0.17], [-0.61, 0.23, 0.05], [-0.07, 0.38, 0.23], [-1.0, 0.43, 0.28], [0.4, 0.03, -0.58], [0.28, 0.21, -1.47], [-0.37, -1.51, 0.11], [-2.15, 2.14, -0.42], [-0.55, 0.0, 0.95], [-1.92, -1.65, -1.8], [0.77, 0.86, 0.6], [0.12, 0.48, 0.24], [-1.35, -1.12, -0.3], [-1.43, -3.13, 1.99], [0.39, -0.46, 0.48], [1.27, -1.91, 1.18]],
 "positions": [[-0.14, 3.83, -1.58], [0.29, 3.17, -0.52], [1.25, 2.0, -0.49], [2.4, 2.31, 0.36], [0.76, 0.74, -0.13], [-0.13, 0.23, -1.04], [-0.77, -1.13, -0.57], [-0.41, -1.57, 0.64], [-0.96, -2.9, 1.1], [-0.71, -3.31, 2.42], [-1.87, -3.79, 0.3], [-0.82, 4.57, -1.44], [0.39, 3.65, -2.52], [-0.2, 3.29, 0.43], [1.75, 1.85, -1.5], [3.11, 1.5, 0.42], [2.06, 2.37, 1.46], [2.85, 3.33, 0.13], [-0.88, 0.86, -1.31], [0.43, 0.04, -2.03], [-1.35, -1.57, -1.26], [0.24, -1.09, 1.3], [-1.04, -4.31, 2.74], [0.06, -2.69, 2.98], [-2.26, -4.58, 0.75], [-1.48, -4.0, -0.71], [-2.73, -3.02, -0.09]]}

**OOC/C=C\c1ccc(C(F)(F)F)cc1**

Energy above the relaxed shape: 11.60 eV

{"atoms": ["O", "O", "C", "C", "C", "C", "C", "C", "C", "C", "F", "F", "F", "C", "C", "H", "H", "H", "H", "H", "H", "H", "H", "H"],
 "forces": [[-3.33, -3.57, -1.12], [1.41, 3.24, 8.37], [12.81, 13.75, -2.51], [-8.43, -4.79, 2.07], [5.18, -0.8, 2.58], [16.55, -6.36, -4.46], [-25.38, 6.51, 4.17], [2.36, 1.08, -0.09], [-5.72, 5.32, -2.64], [3.28, -0.31, 2.74], [-2.83, 4.83, 1.86], [3.17, -7.36, -3.31], [-2.13, 0.89, 0.09], [2.02, 5.91, 0.39], [-0.07, -1.34, 0.03], [0.22, 4.59, -1.32], [-9.54, -14.24, -5.48], [0.76, -2.0, 0.79], [3.27, 2.45, -1.03], [-1.2, 0.39, -0.85], [2.46, -2.47, -0.02], [2.01, -0.17, 0.19], [1.72, -5.09, 0.0], [1.41, -0.46, -0.46]],
 "positions": [[-1.15, 3.53, -1.56], [0.09, 3.08, -1.22], [0.71, 2.05, -1.69], [2.16, 1.89, -1.14], [2.05, 0.87, -0.26], [1.0, 0.01, 0.4], [-0.06, 0.41, 0.52], [-1.29, -0.66, 0.99], [-0.92, -2.01, 1.29], [-2.14, -2.84, 1.56], [-3.35, -2.58, 1.22], [-2.14, -3.95, 1.01], [-1.8, -3.2, 2.9], [0.26, -2.43, 0.77], [1.2, -1.42, 0.49], [-0.79, 4.33, -1.73], [0.24, 1.44, -2.04], [0.88, 2.62, -2.82], [2.97, 2.44, -1.26], [3.05, 0.6, 0.26], [-0.66, 1.46, 0.41], [-2.39, -0.35, 1.01], [0.51, -3.37, 0.85], [2.16, -1.76, 0.27]]}

**COC/C=C(/O)CCl**

Energy above the relaxed shape: 7.19 eV

{"atoms": ["C", "O", "C", "C", "C", "O", "C", "Cl", "H", "H", "H", "H", "H", "H", "H", "H", "H"],
 "forces": [[-2.19, 5.47, 10.64], [10.21, -7.43, 23.89], [-8.92, 3.86, -28.27], [-2.3, 2.47, -0.98], [13.03, 4.38, -0.13], [-11.5, -1.69, 0.68], [-1.51, -1.54, 2.27], [0.15, 0.28, 0.22], [1.98, -0.69, -1.25], [0.33, -3.07, -1.49], [-1.02, 0.13, -3.92], [0.86, 0.74, -0.02], [0.0, -0.02, 0.21], [-0.25, -3.11, 0.72], [0.85, -0.54, -0.13], [2.01, -0.28, 1.18], [-1.72, 1.03, -3.61]],
 "positions": [[1.46, -0.29, 1.63], [1.48, -1.23, 0.74], [1.16, -0.96, -0.26], [-0.35, -1.07, -0.46], [-1.33, -0.18, -0.72], [-2.5, -0.28, -0.58], [-0.82, 1.27, -0.96], [-1.69, 2.36, 0.17], [0.34, -0.1, 2.07], [1.7, 0.91, 1.56], [1.99, -0.54, 2.81], [1.38, -1.8, -0.98], [1.56, -0.04, -0.75], [-0.82, -1.97, -0.44], [-3.04, 0.53, -0.52], [0.2, 1.48, -0.97], [-1.03, 1.66, -1.86]]}

**COc1ccc([C@@H](O)/C=C/N)cc1**

Energy above the relaxed shape: 10.06 eV

{"atoms": ["C", "O", "C", "C", "C", "C", "C", "O", "C", "C", "N", "C", "C", "H", "H", "H", "H", "H", "H", "H", "H", "H", "H", "H", "H", "H"],
 "forces": [[-2.49, 2.03, 0.19], [2.85, -0.55, 4.62], [-1.91, -2.9, -8.41], [0.54, 3.03, 5.86], [-4.8, 7.36, 0.14], [-14.41, 4.57, -7.78], [9.41, 7.36, -1.46], [-3.89, -1.49, -1.94], [-4.95, -6.71, 0.88], [4.58, 6.47, -0.36], [-9.62, -3.09, 2.55], [13.65, -14.28, -3.75], [1.23, 4.19, 10.5], [1.4, -0.22, -0.63], [0.31, 0.2, 0.15], [-0.21, -0.6, -0.37], [0.39, -2.17, -1.79], [1.98, -2.84, 0.67], [-0.37, -3.07, 0.86], [1.86, 0.79, 1.65], [0.55, 1.47, 0.21], [1.62, 0.25, -0.95], [3.06, -2.29, -0.32], [-0.11, 0.97, -1.23], [-1.44, 2.77, 1.61], [0.76, -1.26, -0.91]],
 "positions": [[3.13, -0.04, 3.64], [1.94, 0.81, 3.2], [1.5, 0.52, 2.07], [0.31, 1.12, 1.56], [-0.26, 0.86, 0.38], [0.38, 0.23, -0.59], [-0.56, -0.14, -1.86], [0.43, -0.84, -2.68], [-1.84, -0.44, -1.63], [-2.91, -0.12, -2.37], [-4.13, -0.36, -2.33], [1.26, -0.36, -0.08], [2.04, -0.44, 0.91], [3.83, 0.2, 2.9], [3.36, 0.34, 4.62], [2.84, -1.07, 3.72], [-0.08, 1.98, 2.29], [-1.15, 1.72, 0.1], [-0.55, 1.09, -2.34], [-0.17, -1.22, -3.42], [-2.04, -1.5, -1.2], [-2.93, 0.89, -2.79], [-4.94, 0.41, -2.32], [-4.37, -1.12, -1.63], [1.8, -1.43, -0.91], [2.9, -0.94, 1.26]]}

**C#CC(=S)CBr**

Energy above the relaxed shape: 0.87 eV

{"atoms": ["C", "C", "C", "S", "C", "Br", "H", "H", "H"],
 "forces": [[0.09, 0.39, -2.4], [-1.21, -3.81, 1.74], [-0.65, -1.29, 0.83], [0.2, 0.71, -1.4], [1.12, 3.19, 1.0], [0.11, -0.12, -0.15], [1.18, 3.35, 0.6], [-1.29, -2.7, 0.78], [0.44, 0.28, -1.0]],
 "positions": [[-1.07, -1.91, -0.07], [-0.66, -0.79, -0.52], [-0.01, 0.47, -0.65], [0.2, 1.18, -2.06], [0.44, 1.06, 0.62], [1.93, 0.07, 1.4], [-1.48, -3.03, -0.19], [0.88, 2.17, 0.39], [-0.31, 1.02, 1.45]]}